Computed vibrations (gas phase, harmonic):

CC(=O)N[C@@H]1COC(=O)[C@@H]1F, C6H8FNO3:

Vibrational wavenumbers, cm⁻¹: 32, 58, 85, 110, 152, 198, 226, 276, 351, 436, 462, 519, 529, 606, 628, 645, 736, 779, 863, 909, 984, 1005, 1011, 1042, 1062, 1092, 1138, 1184, 1218, 1241, 1268, 1305, 1322, 1375, 1395, 1409, 1416, 1479, 1495, 1524, 1540, 1750, 1874, 3060, 3076, 3080, 3097, 3141, 3159, 3184, 3637
Zero-point energy: 91.7 kcal/mol
Entropy at 298.15 K (vibrations below 60 cm^-1 counted as 60): 428.5 J/(mol K)
Rotational constants (GHz): 1.985, 0.740, 0.651

O=[N+]([O-])[C@H]1CC[C@@H](F)CC1, C6H10FNO2:

Vibrational wavenumbers, cm⁻¹: 20, 86, 194, 194, 207, 302, 367, 383, 400, 500, 532, 680, 727, 763, 791, 845, 861, 939, 940, 955, 986, 1039, 1060, 1090, 1111, 1155, 1185, 1226, 1257, 1302, 1323, 1341, 1372, 1380, 1392, 1399, 1401, 1402, 1421, 1478, 1490, 1497, 1514, 1610, 3040, 3043, 3064, 3064, 3077, 3097, 3104, 3106, 3119, 3127
Zero-point energy: 104.3 kcal/mol
Entropy at 298.15 K (vibrations below 60 cm^-1 counted as 60): 390.8 J/(mol K)
Rotational constants (GHz): 2.733, 0.824, 0.801

CN[C@@H](C(=O)O)[C@H]1CO1, C5H9NO3:

Vibrational wavenumbers, cm⁻¹: 77, 89, 131, 169, 195, 217, 328, 347, 384, 511, 602, 655, 718, 816, 846, 869, 887, 922, 988, 1004, 1078, 1117, 1146, 1163, 1174, 1187, 1204, 1256, 1280, 1320, 1361, 1418, 1439, 1471, 1488, 1511, 1528, 1534, 1844, 3011, 3018, 3093, 3127, 3138, 3167, 3225, 3505, 3520
Zero-point energy: 93.0 kcal/mol
Entropy at 298.15 K (vibrations below 60 cm^-1 counted as 60): 391.3 J/(mol K)
Rotational constants (GHz): 2.023, 1.454, 1.053

CC(=O)c1cc(C(N)=O)cc(C(C)=O)n1, C10H10N2O3:

Vibrational wavenumbers, cm⁻¹: 39, 42, 48, 96, 124, 129, 134, 143, 172, 188, 260, 298, 309, 332, 372, 426, 437, 448, 509, 546, 564, 594, 605, 617, 646, 666, 755, 776, 856, 869, 939, 971, 977, 986, 1012, 1045, 1048, 1094, 1108, 1153, 1162, 1258, 1290, 1329, 1392, 1395, 1415, 1447, 1462, 1465, 1471, 1474, 1476, 1602, 1628, 1647, 1756, 1762, 1770, 3056, 3057, 3128, 3129, 3172, 3172, 3209, 3227, 3608, 3742
Zero-point energy: 118.7 kcal/mol
Entropy at 298.15 K (vibrations below 60 cm^-1 counted as 60): 512.9 J/(mol K)
Rotational constants (GHz): 0.620, 0.534, 0.289

O[C@@H](Cl)CCCl, C3H6Cl2O:

Vibrational wavenumbers, cm⁻¹: 61, 111, 222, 266, 333, 407, 437, 491, 694, 737, 851, 963, 999, 1083, 1125, 1189, 1226, 1298, 1314, 1341, 1382, 1456, 1472, 1493, 3060, 3104, 3107, 3128, 3172, 3840
Zero-point energy: 57.7 kcal/mol
Entropy at 298.15 K (vibrations below 60 cm^-1 counted as 60): 356.9 J/(mol K)
Rotational constants (GHz): 4.765, 1.021, 0.977